# Computed vibrations of C#CC/C(=N/Cc1ccc(OC)cc1)OC, C13H15NO2 (gas phase, harmonic)

Harmonic vibrations (cm^-1): 18, 27, 39, 64, 89, 102, 126, 144, 185, 201, 250, 260, 282, 308, 341, 352, 366, 414, 423, 443, 498, 524, 593, 600, 646, 648, 658, 716, 726, 776, 807, 823, 839, 860, 929, 948, 959, 978, 1000, 1033, 1060, 1085, 1116, 1130, 1180, 1183, 1183, 1194, 1213, 1227, 1234, 1257, 1286, 1297, 1335, 1344, 1352, 1367, 1452, 1469, 1479, 1486, 1506, 1512, 1512, 1518, 1519, 1554, 1631, 1664, 1734, 2178, 3019, 3041, 3047, 3057, 3085, 3096, 3122, 3132, 3156, 3159, 3180, 3180, 3204, 3216, 3463
Zero-point energy: 159.3 kcal/mol
Entropy at 298.15 K (vibrations below 60 cm^-1 counted as 60): 537.9 J/(mol K)
Rotational constants (GHz): 1.292, 0.230, 0.215